**Tautomers (computed, isolated molecules, 298.15 K, machine-learned potential, ±1.9 kJ/mol)**

tautomer A: tautomer B; ΔH (A to B) (kJ/mol); ΔG (A to B) (kJ/mol)
O=C(O)C1CCCCC1Br: OC(O)=C1CCCCC1Br; 99; 97